## Effects of one substituent, calculated (gas phase, 298.15 K, from a machine-learned potential, ±0.5 kcal/mol)

### Bond dissociation enthalpy

substituent: molecule | product | bond dissociation enthalpy (kcal/mol)
vinyl: C=CCC(O)[Si](C)(C)C | C=C[CH]C(O)[Si](C)(C)C + [H] | 84.4
4-fluorophenyl: C[Si](C)(C)C(O)Cc1ccc(F)cc1 | C[Si](C)(C)C(O)[CH]c1ccc(F)cc1 + [H] | 87.2
hydroxy: C[Si](C)(C)C(O)CO | C[Si](C)(C)C(O)[CH]O + [H] | 92.8
allyl: C=CCCC(O)[Si](C)(C)C | C=CC[CH]C(O)[Si](C)(C)C + [H] | 96.7
fluoromethyl: C[Si](C)(C)C(O)CCF | C[Si](C)(C)C(O)[CH]CF + [H] | 97.6

### Deprotonation enthalpy

substituent: molecule | product | deprotonation enthalpy (kcal/mol)
nitro: O=[N+]([O-])C1CS1 | O=[N+]([O-])[C-]1CS1 | 357.2
cyano: N#CC1CS1 | N#C[C-]1CS1 | 363.4
carboxy: O=C(O)C1CS1 | O=C(O)[C-]1CS1 | 368.0
acetyl: CC(=O)C1CS1 | CC(=O)[C-]1CS1 | 368.2
methoxycarbonyl: COC(=O)C1CS1 | COC(=O)[C-]1CS1 | 372.6

### Proton affinity

substituent: molecule | product | proton affinity (kcal/mol)
H: Oc1ccncn1 | Oc1ccnc[nH+]1 | 208.6
ethynyl: C#Cc1nccc(O)n1 | C#Cc1nccc(O)[nH+]1 | 210.2
ethyl: CCc1nccc(O)n1 | CCc1nccc(O)[nH+]1 | 214.9
benzyl: Oc1ccnc(Cc2ccccc2)n1 | Oc1ccnc(Cc2ccccc2)[nH+]1 | 219.6
dimethylamino: CN(C)c1nccc(O)n1 | CN(C)c1nccc(O)[nH+]1 | 221.9